# Computed bonds broken and formed (isolated molecules, 298.15 K, bond dissociation enthalpies in kJ/mol, ±2 kJ/mol)

CCc1ccc(C)s1 + ClCl (chlorine) → CCl (chloromethane) + Cc1ccc(CCl)s1: ΔH -81.1 kJ/mol
  broken: C-C in CCc1ccc(C)s1 311.0, Cl-Cl in ClCl (chlorine) 242.0
  formed: C-Cl in CCl (chloromethane) 349.7, C-Cl in Cc1ccc(CCl)s1 284.4

CCc1ccc(C2CCC2)s1 + Cl (hydrogen chloride) → CCc1ccc(C2CC(Cl)C2)s1 + [H][H] (hydrogen): ΔH 51.0 kJ/mol
  broken: C-H in CCc1ccc(C2CCC2)s1 420.5, Cl-H in Cl (hydrogen chloride) 431.1
  formed: C-Cl in CCc1ccc(C2CC(Cl)C2)s1 365.2, H-H in [H][H] (hydrogen) 435.4

CN(C)c1ccc(Br)s1 + CCl (chloromethane) → C (methane) + CN(C)c1sc(Br)cc1Cl: ΔH -11.1 kJ/mol
  broken: H-C in CN(C)c1ccc(Br)s1 483.1, C-Cl in CCl (chloromethane) 349.7
  formed: H-C in C (methane) 438.0, C-Cl in CN(C)c1sc(Br)cc1Cl 405.9

CN(C)c1ccc(O)s1 + Br (hydrogen bromide) → Oc1ccc(Br)s1 + CNC (dimethylamine): ΔH 30.1 kJ/mol
  broken: C-N in CN(C)c1ccc(O)s1 408.3, Br-H in Br (hydrogen bromide) 364.7
  formed: C-Br in Oc1ccc(Br)s1 350.3, N-H in CNC (dimethylamine) 392.6